Heats of reaction (computed, gas phase, 298.15 K, ±0.6 kcal/mol):

reaction	ΔH (kcal/mol)
CCC1CCCC(O)N1 + C → CC + CC1CCCC(O)N1	2.3
CCC1CCCC(S)N1 + C → CC + CC1CCCC(S)N1	2.3
COC1CCCC(F)N1 + ClCl → COC1CC(Cl)CC(F)N1 + Cl	-27.0